Geometry (computed, isolated molecules, Å, at the energy minimum):

27
C10H16O
C 3.4626 1.6669 -0.1654
H -3.4297 -3.0154 -0.7285
H 1.8719 2.7557 0.8675
O -1.4212 -2.6907 -1.1233
C -0.0197 1.3278 -0.5195
H 2.3266 1.2936 1.7675
C 2.2399 1.7319 0.7756
C -1.8032 0.1084 0.7165
H -2.2683 -4.1382 -0.0137
H -0.0840 2.3986 -0.7352
H -3.2098 -2.6635 1.7202
C -2.7300 -0.8180 0.7531
H 4.0650 0.7828 0.0365
H -3.7528 -0.5448 0.5120
H 1.5255 -0.1113 -0.1266
H -0.4131 0.7991 -1.3900
C -2.4498 -2.2682 1.0435
C -2.4522 -3.0898 -0.2401
H 2.1813 2.3612 -1.7965
H 4.1134 2.5363 -0.2176
H 2.7764 0.7187 -2.1143
H -0.6400 1.5621 1.6004
C 1.4358 0.9634 -0.2986
C -0.8601 1.0150 0.6888
H -1.4727 -1.7336 -1.2014
H -1.4775 -2.3684 1.5246
C 2.4857 1.4203 -1.3358

Structure: OCCC=C=CCC1CCC1